## Bond dissociation enthalpy by substituent, computed (gas phase, 298.15 K, ±1.8 kJ/mol)

{"substituent": "carboxy", "molecule": "CCC(C)(C)C(=O)O", "product": "CC[C](C)C(=O)O + [CH3]", "bond_dissociation_enthalpy_kj_per_mol": 335}
{"substituent": "methoxycarbonyl", "molecule": "CCC(C)(C)C(=O)OC", "product": "CC[C](C)C(=O)OC + [CH3]", "bond_dissociation_enthalpy_kj_per_mol": 337}
{"substituent": "amino", "molecule": "CCC(C)(C)N", "product": "CC[C](C)N + [CH3]", "bond_dissociation_enthalpy_kj_per_mol": 343}
{"substituent": "methoxy", "molecule": "CCC(C)(C)OC", "product": "CC[C](C)OC + [CH3]", "bond_dissociation_enthalpy_kj_per_mol": 358}
{"substituent": "methylsulfonyl", "molecule": "CCC(C)(C)S(C)(=O)=O", "product": "CC[C](C)S(C)(=O)=O + [CH3]", "bond_dissociation_enthalpy_kj_per_mol": 362}
{"substituent": "benzyl", "molecule": "CCC(C)(C)Cc1ccccc1", "product": "CC[C](C)Cc1ccccc1 + [CH3]", "bond_dissociation_enthalpy_kj_per_mol": 364}
{"substituent": "aminomethyl", "molecule": "CCC(C)(C)CN", "product": "CC[C](C)CN + [CH3]", "bond_dissociation_enthalpy_kj_per_mol": 365}
{"substituent": "H", "molecule": "CCC(C)C", "product": "C[CH]CC + [CH3]", "bond_dissociation_enthalpy_kj_per_mol": 368}